Calculated geometry (gas phase, Å, at the energy minimum)

37
C14H21ClSi
H -0.44 -0.34 2.38
H 1.73 -1.02 2.21
H 1.39 -2.14 0.91
C 1.85 -0.12 0.23
H -3.41 -0.73 0.45
H -0.73 0.13 -0.60
C 1.10 2.66 -3.17
Cl 1.64 5.13 -4.14
C -0.26 -0.71 1.37
H 1.80 -0.53 -0.78
C 1.45 3.43 -0.53
H -0.13 -3.17 -0.76
C -1.16 -3.46 2.35
H 1.59 3.74 0.50
H 1.14 1.62 1.26
C -1.16 -2.84 -0.64
C 1.12 2.11 -0.80
H 0.97 2.37 -4.20
H -1.81 -3.69 -0.82
C 0.94 1.74 -2.14
C 1.62 4.37 -1.54
H 2.89 0.11 0.43
H -3.93 -2.32 1.04
H -1.37 -2.10 -1.42
C -3.21 -1.51 1.20
H 0.68 0.72 -2.39
H -0.14 -3.86 2.28
H -1.21 1.17 0.73
Si -1.45 -2.13 1.07
C 1.24 -1.11 1.24
C -0.45 0.47 0.40
H -1.30 -3.07 3.36
C 1.44 3.97 -2.86
C 0.94 1.11 0.31
H -3.41 -1.08 2.18
H 1.88 5.39 -1.32
H -1.85 -4.30 2.22

Structure: C[Si](C)(C)[C@H]1CC[C@@H](c2ccc(Cl)cc2)C1

34
C12H20SSi
H -0.60 0.30 -1.48
H -5.27 1.38 -2.28
H -0.10 2.74 0.26
C -4.43 1.59 -1.64
H 1.65 -3.64 1.93
S -2.97 2.59 0.20
H 1.89 -3.12 -1.12
C 0.21 2.03 -0.51
C -0.62 0.11 0.66
C 1.17 -2.67 2.03
C 1.44 1.26 -0.05
H 0.32 -2.32 -1.10
H 0.35 2.58 -1.44
Si 1.78 -1.47 0.73
H 1.38 -2.30 3.04
H 1.07 0.52 1.95
H 2.19 1.90 0.41
H -5.29 3.13 -0.31
H 4.15 -2.18 0.81
H -1.17 0.57 1.48
H 1.92 0.80 -0.93
C 0.91 0.18 0.92
C -2.26 1.39 -0.82
H 1.73 -1.49 -1.76
C 1.39 -2.16 -0.97
C -0.85 0.93 -0.62
H -1.01 -0.90 0.55
H 0.09 -2.83 1.96
C 3.62 -1.23 0.91
H -2.92 0.21 -2.49
C -4.47 2.50 -0.62
H 4.01 -0.55 0.15
H 3.87 -0.81 1.89
C -3.16 0.96 -1.75

Structure: C[Si](C)(C)[C@H]1CC[C@H](c2cccs2)C1